Tautomers, computed (isolated molecules, 298.15 K, from a machine-learned potential, ±3 kJ/mol):

| tautomer A | tautomer B | ΔH (A to B) (kJ/mol) | ΔG (A to B) (kJ/mol) |
| --- | --- | --- | --- |
| CP(C)c1nnc[nH]1 | CP(C)c1ncn[nH]1 | -24 | -24 |
| CP(C)c1nnc[nH]1 | CP(C)c1nc[nH]n1 | -16 | -16 |
| CCc1nc(NC(C)=O)cs1 | CCc1nc(N=C(C)O)cs1 | 29 | 32 |
| CCc1nc(NC(C)=O)cs1 | C=C(O)Nc1csc(CC)n1 | 104 | 107 |
| CCc1nc(NC(C)=O)cs1 | CC=C1NC(NC(C)=O)=CS1 | 101 | 98 |
| CCc1nc(NC(C)=O)cs1 | C=C(O)NC1=CSC(=CC)N1 | 209 | 207 |
| CC(=O)CC(=O)OC(=O)Cc1ccncc1 | CC(=O)C=C(O)OC(O)=Cc1ccncc1 | 94 | 95 |
| CC(=O)CC(=O)OC(=O)Cc1ccncc1 | C=C(O)C=C(O)OC(=O)Cc1ccncc1 | 102 | 104 |
| CC(=O)CC(=O)OC(=O)Cc1ccncc1 | CC(=O)C=C(O)OC(=O)C=C1C=CNC=C1 | 57 | 59 |
| CC(=O)CC(=O)OC(=O)Cc1ccncc1 | CC(=O)C=C(O)OC(=O)Cc1ccncc1 | 22 | 24 |
| CC(=O)OC1CCC(c2ccccc2)C1=O | C=C(O)OC1CCC(c2ccccc2)C1=O | 109 | 112 |
| CC(=O)OC1CCC(c2ccccc2)C1=O | C=C(O)OC1CCC(c2ccccc2)=C1O | 120 | 122 |
| CC(=O)OC1CCC(c2ccccc2)C1=O | C=C(O)OC1=C(O)C(c2ccccc2)CC1 | 151 | 151 |
| CC(=O)OC1CCC(c2ccccc2)C1=O | CC(=O)OC1=C(O)C(c2ccccc2)CC1 | 34 | 32 |